Calculated heats of reaction (isolated molecules, 298.15 K, ±0.7 kcal/mol):

reaction: type | reaction enthalpy (kcal/mol) | Gibbs energy of reaction (kcal/mol) | log10 K
COc1nc(C(=O)O)co1 + ClCl (chlorine) = COc1nc(C(=O)O)c(Cl)o1 + Cl (hydrogen chloride): chlorination of the aromatic ring | -23.8 | -23.4 | 17.1
COc1nc(C(=O)O)co1 + O[N+](=O)[O-] (nitric acid) = COc1nc(C(=O)O)c([N+](=O)[O-])o1 + O (water): nitration of the aromatic ring with nitric acid | -17.7 | -16.0 | 11.7
COc1nc(C(=O)O)co1 + C (methane) = COc1nc(C)co1 + O=CO (formic acid): exchange of groups with methane | 6.3 | 4.0 | -2.9
COc1nc(C(=O)O)co1 + ClCl (chlorine) = O=C(O)c1coc(OCCl)n1 + Cl (hydrogen chloride): chlorination of a saturated carbon | -27.1 | -26.4 | 19.4
CSCC(=O)c1cccc(N(C)C)c1 + ClCl (chlorine) = CN(C)c1cccc(C(=O)CSCCl)c1 + Cl (hydrogen chloride): chlorination of a saturated carbon | -27.5 | -26.3 | 19.3
CSCC(=O)c1cccc(N(C)C)c1 + C#N (hydrogen cyanide) = CSCC(O)(C#N)c1cccc(N(C)C)c1: addition of hydrogen cyanide to the carbonyl group | -9.8 | 1.8 | -1.4
CSCC(=O)c1cccc(N(C)C)c1 + C (methane) = CC(=O)c1cccc(N(C)C)c1 + CSC (dimethyl sulfide): exchange of groups with methane | 2.7 | 0.4 | -0.3
CSCC(=O)c1cccc(N(C)C)c1 + O (water) = CSCC(O)(O)c1cccc(N(C)C)c1: hydration of the carbonyl group | -5.5 | 6.5 | -4.8
Clc1cocc1Br + O[N+](=O)[O-] (nitric acid) = O=[N+]([O-])c1occ(Br)c1Cl + O (water): nitration of the aromatic ring with nitric acid | -21.4 | -20.1 | 14.7
Clc1cocc1Br + ClCl (chlorine) = Clc1coc(Cl)c1Br + Cl (hydrogen chloride): chlorination of the aromatic ring | -25.8 | -25.3 | 18.6
Clc1cocc1Br + ClCl (chlorine) = Clc1occ(Br)c1Cl + Cl (hydrogen chloride): chlorination of the aromatic ring | -25.7 | -25.3 | 18.5
Clc1cocc1Br + Cl (hydrogen chloride) = Clc1cocc1Cl + Br (hydrogen bromide): exchange of bromine for chlorine | 1.6 | 2.0 | -1.5
C=CC(N)C(=O)OCC(F)(F)F + [H][H] (hydrogen) = CCC(N)C(=O)OCC(F)(F)F: hydrogenation of the C=C bond | -31.5 | -22.9 | 16.8
C=CC(N)C(=O)OCC(F)(F)F + Br (hydrogen bromide) = CC(Br)C(N)C(=O)OCC(F)(F)F: addition of hydrogen bromide to the C=C bond | -20.6 | -9.3 | 6.8
C=CC(N)C(=O)OCC(F)(F)F + C (methane) = C=CCN + CC(=O)OCC(F)(F)F: exchange of groups with methane | 3.5 | 0.6 | -0.5
C=CC(N)C(=O)OCC(F)(F)F + C=CC=C (1,3-butadiene) = NC(C(=O)OCC(F)(F)F)C1CC=CCC1: Diels-Alder reaction with 1,3-butadiene | -40.6 | -25.3 | 18.5
NCc1ccc(F)cn1 + O[N+](=O)[O-] (nitric acid) = NCc1ccc(F)c([N+](=O)[O-])n1 + O (water): nitration of the aromatic ring with nitric acid | -23.6 | -22.4 | 16.4
NCc1ccc(F)cn1 + ClCl (chlorine) = NCc1cc(Cl)c(F)cn1 + Cl (hydrogen chloride): chlorination of the aromatic ring | -27.0 | -26.5 | 19.4
NCc1ccc(F)cn1 + O[N+](=O)[O-] (nitric acid) = NCc1cc([N+](=O)[O-])c(F)cn1 + O (water): nitration of the aromatic ring with nitric acid | -21.9 | -20.7 | 15.1
CC(C)c1cccc(C(=O)CN)c1 + C (methane) = CCC (propane) + Cc1cccc(C(=O)CN)c1: exchange of groups with methane | 3.9 | 1.3 | -1.0
CC(C)c1cccc(C(=O)CN)c1 + O[N+](=O)[O-] (nitric acid) = CC(C)c1ccc([N+](=O)[O-])c(C(=O)CN)c1 + O (water): nitration of the aromatic ring with nitric acid | -25.9 | -24.1 | 17.6
CC(C)c1cccc(C(=O)CN)c1 + C#N (hydrogen cyanide) = CC(C)c1cccc(C(O)(C#N)CN)c1: addition of hydrogen cyanide to the carbonyl group | -11.6 | 0.6 | -0.4
CC(C)c1cccc(C(=O)CN)c1 + NO (hydroxylamine) = CC(C)c1cccc(C(CN)=NO)c1 + O (water): oxime formation | -8.4 | -6.3 | 4.6
CCc1cc2ccc(Br)cc2o1 + ClCl (chlorine) = CC(Cl)c1cc2ccc(Br)cc2o1 + Cl (hydrogen chloride): chlorination of a saturated carbon | -28.2 | -27.3 | 20.0
CCc1cc2ccc(Br)cc2o1 + Cl (hydrogen chloride) = CCc1cc2ccc(Cl)cc2o1 + Br (hydrogen bromide): exchange of bromine for chlorine | 1.1 | 1.1 | -0.8
CCc1cc2ccc(Br)cc2o1 + O[N+](=O)[O-] (nitric acid) = CCc1cc2ccc(Br)c([N+](=O)[O-])c2o1 + O (water): nitration of the aromatic ring with nitric acid | -20.7 | -19.4 | 14.2
CCc1cc2ccc(Br)cc2o1 + ClCl (chlorine) = ClCCc1cc2ccc(Br)cc2o1 + Cl (hydrogen chloride): chlorination of a saturated carbon | -27.9 | -26.9 | 19.7